Reaction enthalpies from bond strengths, calculated (gas phase, 298.15 K, bond dissociation enthalpies in kJ/mol, from a machine-learned potential, ±2 kJ/mol)

C#CCC(C=C)SC=C + chlorine, ClCl -> C#CCC(C=C)SC=CCl + hydrogen chloride, Cl; broken C-H in C#CCC(C=C)SC=C 466, Cl-Cl in chlorine, ClCl 242; formed C-Cl in C#CCC(C=C)SC=CCl 399, H-Cl in hydrogen chloride, Cl 431; ΔH 708 - 830 = -122 kJ/mol

C=CC(CO)SC=CO + hydrogen, [H][H] -> water, O + C=CSC(C=C)CO; broken O-C in C=CC(CO)SC=CO 469, H-H in hydrogen, [H][H] 435; formed O-H in water, O 496, C-H in C=CSC(C=C)CO 464; ΔH 904 - 960 = -56 kJ/mol